## Bond strengths (computed, gas phase, 298.15 K, some bonds left out, from a machine-learned potential, ±0.03 eV)

### C=COC(C=Cc1ccc(OC)cc1)CCl

bond: radicals formed, bond dissociation enthalpy (eV)
C-C: [CH]=CC(CCl)OC=C + COc1cc[c]cc1, 5.159
C-H: C=COC(C=Cc1c[c]c(OC)cc1)CCl + hydrogen atom ([H]), 4.890
C-H: [CH]=COC(C=Cc1ccc(OC)cc1)CCl + hydrogen atom ([H]), 4.874
C-H: C=COC(C=Cc1[c]cc(OC)cc1)CCl + hydrogen atom ([H]), 4.821
C-H: C=COC([C]=Cc1ccc(OC)cc1)CCl + hydrogen atom ([H]), 4.758
C-H: C=[C]OC(C=Cc1ccc(OC)cc1)CCl + hydrogen atom ([H]), 4.737
C-H: C=COC(C=[C]c1ccc(OC)cc1)CCl + hydrogen atom ([H]), 4.492
C-O: C=COC(C=Cc1cc[c]cc1)CCl + methoxy radical (C[O]), 4.438
C-O: vinyl radical ([CH]=C) + COc1ccc(C=CC([O])CCl)cc1, 4.377
C-H: C=COC([CH]Cl)C=Cc1ccc(OC)cc1 + hydrogen atom ([H]), 4.288
C-H: [CH2]Oc1ccc(C=CC(CCl)OC=C)cc1 + hydrogen atom ([H]), 4.242
C-C: C=CO[CH]CCl + [CH]=Cc1ccc(OC)cc1, 4.190
C-Cl: [CH2]C(C=Cc1ccc(OC)cc1)OC=C + chlorine atom ([Cl]), 3.675
C-H: C=CO[C](C=Cc1ccc(OC)cc1)CCl + hydrogen atom ([H]), 3.462
C-C: C=CO[CH]C=Cc1ccc(OC)cc1 + [CH2]Cl, 2.935
C-O: C=COC(C=Cc1ccc([O])cc1)CCl + methyl radical ([CH3]), 2.682
C-O: C=C[O] + COc1ccc(C=C[CH]CCl)cc1, 2.043

### C=COC(C=Cc1ccccc1)CF

C-C: [CH]=CC(CF)OC=C + phenyl radical ([c]1ccccc1), 5.091
C-H: [CH]=COC(C=Cc1ccccc1)CF + hydrogen atom ([H]), 4.904
C-H: C=COC(C=Cc1cc[c]cc1)CF + hydrogen atom ([H]), 4.901
C-H: C=COC(C=Cc1c[c]ccc1)CF + hydrogen atom ([H]), 4.888
C-H: C=COC(C=Cc1[c]cccc1)CF + hydrogen atom ([H]), 4.887
C-F: [CH2]C(C=Cc1ccccc1)OC=C + fluorine atom ([F]), 4.884
C-H: C=[C]OC(C=Cc1ccccc1)CF + hydrogen atom ([H]), 4.752
C-H: C=COC([C]=Cc1ccccc1)CF + hydrogen atom ([H]), 4.739
C-H: C=COC(C=[C]c1ccccc1)CF + hydrogen atom ([H]), 4.506
C-O: vinyl radical ([CH]=C) + [O]C(C=Cc1ccccc1)CF, 4.439
C-H: C=COC([CH]F)C=Cc1ccccc1 + hydrogen atom ([H]), 4.365
C-C: C=CO[CH]CF + [CH]=Cc1ccccc1, 4.239
C-H: C=CO[C](C=Cc1ccccc1)CF + hydrogen atom ([H]), 3.482
C-C: C=CO[CH]C=Cc1ccccc1 + [CH2]F, 3.057
C-O: C=C[O] + FC[CH]C=Cc1ccccc1, 2.029

### C=COC(C=Cc1ccncc1)S(C)(=O)=O

C-C: [CH]=CC(OC=C)S(C)(=O)=O + [c]1ccncc1, 5.098
C-H: [CH]=COC(C=Cc1ccncc1)S(C)(=O)=O + hydrogen atom ([H]), 4.926
C-H: C=COC(C=Cc1[c]cncc1)S(C)(=O)=O + hydrogen atom ([H]), 4.894
C-H: C=COC([C]=Cc1ccncc1)S(C)(=O)=O + hydrogen atom ([H]), 4.847
C-H: C=[C]OC(C=Cc1ccncc1)S(C)(=O)=O + hydrogen atom ([H]), 4.792
C-H: C=COC(C=Cc1c[c]ncc1)S(C)(=O)=O + hydrogen atom ([H]), 4.675
C-H: C=COC(C=[C]c1ccncc1)S(C)(=O)=O + hydrogen atom ([H]), 4.574
C-H: [CH2]S(=O)(=O)C(C=Cc1ccncc1)OC=C + hydrogen atom ([H]), 4.560
C-C: C=CO[CH]S(C)(=O)=O + [CH]=Cc1ccncc1, 4.355
C-H: C=CO[C](C=Cc1ccncc1)S(C)(=O)=O + hydrogen atom ([H]), 3.523
C-S: C=COC(C=Cc1ccncc1)[S](=O)=O + methyl radical ([CH3]), 3.021
C-S: C=CO[CH]C=Cc1ccncc1 + C[S](=O)=O, 2.092
C-O: C=C[O] + CS(=O)(=O)[CH]C=Cc1ccncc1, 2.011